Conformers of CO[C@@H]1[C@@H]([C@@H](SC)C(=O)c2oncc2C(N)=O)CCCC[C@@H]1SC (calculated, isolated molecules, atoms numbered as in the SMILES, hydrogens last, from a machine-learned potential, ±0.1 kcal/mol)

conformer: shape, ΔE (kcal/mol)
1: C1-O2-C3-C4 -146°; C3-C4-C5-S6 -172°; C4-C5-S6-C7 -152°; C4-C5-C8-O9 130°; C5-C8-C10-O11 6°; hydrogen bond N16-H···O9 1.83 Å, 0.00
2: C1-O2-C3-C4 -89°; C3-C4-C5-S6 177°; C4-C5-S6-C7 55°; C4-C5-C8-O9 -29°; C5-C8-C10-O11 153°, 6.57
3: C1-O2-C3-C4 -150°; C3-C4-C5-S6 174°; C4-C5-S6-C7 55°; C4-C5-C8-O9 -38°; C5-C8-C10-O11 145°, 7.25
4: C1-O2-C3-C4 -82°; C3-C4-C5-S6 -175°; C4-C5-S6-C7 62°; C4-C5-C8-O9 -27°; C5-C8-C10-O11 -38°, 7.29